Conformers, calculated (isolated molecules, atoms numbered as in the SMILES, hydrogens last, from a machine-learned potential, ±0.004 eV)

O=C(OCCCO)OCOc1ccccc1:

| conformer | shape | ΔE (eV) |
| --- | --- | --- |
| 1 | O1-C2-O3-C4 1°; C2-O3-C4-C5 95°; O3-C4-C5-C6 -66°; C4-C5-C6-O7 -59°; C5-C6-O7-H23 81°; hydrogen bond O7-H···O1 2.02 Å | 0.000 |
| 2 | O1-C2-O3-C4 -2°; C2-O3-C4-C5 -82°; O3-C4-C5-C6 -65°; C4-C5-C6-O7 -63°; C5-C6-O7-H23 -70° | 0.151 |
| 3 | O1-C2-O3-C4 -1°; C2-O3-C4-C5 -176°; O3-C4-C5-C6 66°; C4-C5-C6-O7 61°; C5-C6-O7-H23 70° | 0.202 |
| 4 | O1-C2-O3-C4 1°; C2-O3-C4-C5 -175°; O3-C4-C5-C6 -59°; C4-C5-C6-O7 77°; C5-C6-O7-H23 -53° | 0.223 |
| 5 | O1-C2-O3-C4 4°; C2-O3-C4-C5 84°; O3-C4-C5-C6 61°; C4-C5-C6-O7 -180°; C5-C6-O7-H23 177° | 0.228 |

COC(=O)[C@](O)(CC(N)=O)OC:

| conformer | shape | ΔE (eV) |
| --- | --- | --- |
| 1 | C1-O2-C3-O4 7°; O2-C3-C5-O6 174°; C3-C5-O6-H16 7°; C3-C5-C7-C8 57°; C5-C7-C8-N9 134°; hydrogen bond O6-H···O4 2.00 Å | 0.000 |
| 2 | C1-O2-C3-O4 0°; O2-C3-C5-O6 -37°; C3-C5-O6-H16 -161°; C3-C5-C7-C8 -180°; C5-C7-C8-N9 133°; hydrogen bond O6-H···O10 1.84 Å | 0.032 |
| 3 | C1-O2-C3-O4 4°; O2-C3-C5-O6 -172°; C3-C5-O6-H16 -4°; C3-C5-C7-C8 -59°; C5-C7-C8-N9 -67°; hydrogen bond O6-H···O4 2.01 Å; hydrogen bond N9-H···O11 2.15 Å | 0.037 |
| 4 | C1-O2-C3-O4 1°; O2-C3-C5-O6 50°; C3-C5-O6-H16 -158°; C3-C5-C7-C8 180°; C5-C7-C8-N9 128°; hydrogen bond O6-H···O10 1.87 Å | 0.049 |
| 5 | C1-O2-C3-O4 0°; O2-C3-C5-O6 -179°; C3-C5-O6-H16 2°; C3-C5-C7-C8 -177°; C5-C7-C8-N9 -50°; hydrogen bond O6-H···O4 1.97 Å; hydrogen bond N9-H···O6 2.04 Å | 0.053 |

C=C[C@H](OC/C=C/CC#N)c1ccc(N)cc1:

| conformer | shape | ΔE (eV) |
| --- | --- | --- |
| 1 | C1-C2-C3-O4 4°; C2-C3-O4-C5 180°; C3-O4-C5-C6 106°; O4-C5-C6-C7 -123°; C6-C7-C8-C9 -123° | 0.000 |
| 2 | C1-C2-C3-O4 -122°; C2-C3-O4-C5 173°; C3-O4-C5-C6 -177°; O4-C5-C6-C7 2°; C6-C7-C8-C9 1° | 0.065 |
| 3 | C1-C2-C3-O4 -120°; C2-C3-O4-C5 80°; C3-O4-C5-C6 82°; O4-C5-C6-C7 7°; C6-C7-C8-C9 1° | 0.070 |
| 4 | C1-C2-C3-O4 134°; C2-C3-O4-C5 167°; C3-O4-C5-C6 179°; O4-C5-C6-C7 -1°; C6-C7-C8-C9 -123° | 0.088 |

C=C[C@H](OC/C=C\CC#N)c1ccc(N)cc1:

| conformer | shape | ΔE (eV) |
| --- | --- | --- |
| 1 | C1-C2-C3-O4 -121°; C2-C3-O4-C5 69°; C3-O4-C5-C6 75°; O4-C5-C6-C7 16°; C6-C7-C8-C9 -120° | 0.000 |
| 2 | C1-C2-C3-O4 131°; C2-C3-O4-C5 166°; C3-O4-C5-C6 170°; O4-C5-C6-C7 -8°; C6-C7-C8-C9 -90° | 0.006 |
| 3 | C1-C2-C3-O4 -124°; C2-C3-O4-C5 171°; C3-O4-C5-C6 160°; O4-C5-C6-C7 -109°; C6-C7-C8-C9 120° | 0.007 |
| 4 | C1-C2-C3-O4 2°; C2-C3-O4-C5 171°; C3-O4-C5-C6 -69°; O4-C5-C6-C7 -37°; C6-C7-C8-C9 -147° | 0.028 |
| 5 | C1-C2-C3-O4 2°; C2-C3-O4-C5 167°; C3-O4-C5-C6 164°; O4-C5-C6-C7 -98°; C6-C7-C8-C9 -114° | 0.029 |

COCC/C(=N/O)c1ccccc1:

| conformer | shape | ΔE (eV) |
| --- | --- | --- |
| 1 | C1-O2-C3-C4 -174°; O2-C3-C4-C5 58°; C3-C4-C5-N6 -126°; C5-N6-O7-H21 179°; C4-C5-C8-C9 -120° | 0.000 |
| 2 | C1-O2-C3-C4 -179°; O2-C3-C4-C5 -177°; C3-C4-C5-N6 -114°; C5-N6-O7-H21 176°; C4-C5-C8-C9 -129° | 0.008 |
| 3 | C1-O2-C3-C4 66°; O2-C3-C4-C5 51°; C3-C4-C5-N6 -116°; C5-N6-O7-H21 178°; C4-C5-C8-C9 -118° | 0.017 |
| 4 | C1-O2-C3-C4 -177°; O2-C3-C4-C5 67°; C3-C4-C5-N6 69°; C5-N6-O7-H21 177°; C4-C5-C8-C9 -134° | 0.021 |
| 5 | C1-O2-C3-C4 -66°; O2-C3-C4-C5 -51°; C3-C4-C5-N6 117°; C5-N6-O7-H21 -179°; C4-C5-C8-C9 -76° | 0.024 |

COCC/C(=N\O)c1ccccc1:

| conformer | shape | ΔE (eV) |
| --- | --- | --- |
| 1 | C1-O2-C3-C4 -176°; O2-C3-C4-C5 68°; C3-C4-C5-N6 76°; C5-N6-O7-H21 178°; C4-C5-C8-C9 -152° | 0.000 |
| 2 | C1-O2-C3-C4 -178°; O2-C3-C4-C5 -178°; C3-C4-C5-N6 -82°; C5-N6-O7-H21 -179°; C4-C5-C8-C9 -17° | 0.027 |
| 3 | C1-O2-C3-C4 -180°; O2-C3-C4-C5 -175°; C3-C4-C5-N6 -85°; C5-N6-O7-H21 -179°; C4-C5-C8-C9 166° | 0.027 |
| 4 | C1-O2-C3-C4 -178°; O2-C3-C4-C5 -175°; C3-C4-C5-N6 -84°; C5-N6-O7-H21 -176°; C4-C5-C8-C9 34° | 0.052 |